Enthalpies of isomers (calculated, gas phase, 298.15 K):

C6H10O3 (±0.8 kJ/mol)

| isomer | ΔH relative to the lowest isomer listed (kJ/mol) |
| --- | --- |
| O=C(O)C/C=C/CCO | 0.0 |
| O=C(O)C/C=C\CCO | 6.7 |

C13H12N2O (±3 kJ/mol)

| isomer | ΔH relative to the lowest isomer listed (kJ/mol) |
| --- | --- |
| CC(=O)c1ccnc(Cc2ccccc2)n1 | 0.0 |
| CC(=O)c1cnc(Cc2ccccc2)nc1 | 7.5 |
| Cc1nc(C=O)cc(Cc2ccccc2)n1 | 8.2 |
| CC(=O)c1nccc(Cc2ccccc2)n1 | 14.8 |
| CC(=O)c1ncc(Cc2ccccc2)cn1 | 27.5 |
| c1cncc(Oc2cccc3c2CCN3)c1 | 58.6 |
| OC/C(=C\c1ccccc1)c1ccncn1 | 67.9 |
| CC(=O)c1ccc(Cc2ccccc2)nn1 | 90.9 |

C12H21F3N2O2S (±4 kJ/mol)

| isomer | ΔH relative to the lowest isomer listed (kJ/mol) |
| --- | --- |
| CS(=O)(=O)[C@@H]1CCC[C@@H]2CNCN(C(F)(F)F)C[C@H]2C1 | 0.0 |
| CCO[C@@H](CN[C@@H]1CCCO1)S[C@@]1(C(F)F)C[C@H](F)N1 | 146.2 |

C13H13NO (±3 kJ/mol)

| isomer | ΔH relative to the lowest isomer listed (kJ/mol) |
| --- | --- |
| Nc1ccc([C@@H]2C[C@H]2c2ccco2)cc1 | 0.0 |
| N#Cc1ccc(/C=C/[C@@H]2C[C@H]2CO)cc1 | 29.7 |
| N#Cc1ccc([C@@H]2C[C@H]2/C=C/CO)cc1 | 42.4 |
| Cc1ccc([C@@H]2CN2c2ccco2)cc1 | 49.4 |
| COc1ccc([C@@H]2C[C@@H]2/C=C\C#N)cc1 | 62.3 |

C15H21BBrFN2O4 (±1.4 kJ/mol)

| isomer | ΔH relative to the lowest isomer listed (kJ/mol) |
| --- | --- |
| CC(=O)[C@@H]1C[C@@H](C#C[C@]2(C(N)=O)CN[C@H](B(O)O)[C@@H]2Br)CC[C@H]1F | 0.0 |
| CC(=O)[C@@H]1C[C@@H](C#C[C@@]2(C(N)=O)CN[C@H](B(O)O)[C@H]2Br)CC[C@@H]1F | 0.8 |
| CC(=O)[C@@H]1C[C@@H](C#C[C@]2(C(N)=O)CN[C@H](B(O)O)[C@@H]2Br)CC[C@@H]1F | 6.5 |
| CC(=O)[C@@H]1C[C@@H](C#C[C@@]2(C(N)=O)CN[C@H](B(O)O)[C@@H]2Br)CC[C@H]1F | 7.5 |

C4H7NOS2 (±1.5 kJ/mol)

| isomer | ΔH relative to the lowest isomer listed (kJ/mol) |
| --- | --- |
| CSCC(=O)/N=C/S | 0.0 |
| COCSSCC#N | 41.3 |
| C[S@@](=O)[C@@H](C#N)CS | 63.2 |
| C[S@@](=O)CSCC#N | 66.8 |